Effects of one substituent (calculated, gas phase, 298.15 K, machine-learned potential, ±0.02 eV):

**Bond dissociation enthalpy**

| substituent | molecule | product | bond dissociation enthalpy (eV) |
| --- | --- | --- | --- |
| dimethylamino | CN(C)c1ccc(OS(C)(=O)=O)cc1 | CN(C)c1c[c]c(OS(C)(=O)=O)cc1 + [H] | 4.948 |
| H | CS(=O)(=O)Oc1ccccc1 (methylsulfonyloxybenzene) | CS(=O)(=O)Oc1[c]cccc1 + [H] | 4.972 |
| formyl | CS(=O)(=O)Oc1ccc(C=O)cc1 | CS(=O)(=O)Oc1[c]cc(C=O)cc1 + [H] | 4.974 |
| carbamoyl | CS(=O)(=O)Oc1ccc(C(N)=O)cc1 | CS(=O)(=O)Oc1[c]cc(C(N)=O)cc1 + [H] | 4.976 |
| bromo | CS(=O)(=O)Oc1ccc(Br)cc1 | CS(=O)(=O)Oc1[c]cc(Br)cc1 + [H] | 5.016 |

| substituent | molecule | product | bond dissociation enthalpy (eV) |
| --- | --- | --- | --- |
| hydroxy | OCC(O)CCc1ccccc1 | OCC(O)[CH]Cc1ccccc1 + [H] | 4.317 |
| phenyl | OC(CCc1ccccc1)Cc1ccccc1 | OC([CH]Cc1ccccc1)Cc1ccccc1 + [H] | 4.369 |
| nitrosooxy | O=NOCC(O)CCc1ccccc1 | O=NOCC(O)[CH]Cc1ccccc1 + [H] | 4.369 |
| ethynyl | C#CCC(O)CCc1ccccc1 | C#CCC(O)[CH]Cc1ccccc1 + [H] | 4.370 |
| methylthio | CSCC(O)CCc1ccccc1 | CSCC(O)[CH]Cc1ccccc1 + [H] | 4.392 |

**Deprotonation enthalpy**

| substituent | molecule | product | deprotonation enthalpy (eV) |
| --- | --- | --- | --- |
| nitro | NCCC[N+](=O)[O-] | NCC[CH-][N+](=O)[O-] | 15.292 |
| formyl | NCCCC=O | NCC[CH-]C=O | 15.592 |
| acetyl | CC(=O)CCCN | CC(=O)[CH-]CCN | 15.822 |
| methylsulfonyl | CS(=O)(=O)CCCN | CS(=O)(=O)[CH-]CCN | 15.887 |
| carbamoyl | NCCCC(N)=O | NCC[CH-]C(N)=O | 16.079 |